# Enthalpies of homolysis (calculated, gas phase, 298.15 K, from a machine-learned potential, ±0.5 kcal/mol)

## NC12CCCCC1C(Cl)CCC2

bond  radicals formed                              enthalpy of homolysis (kcal/mol)
C-N   amino radical, [NH2] + ClC1CCC[C]2CCCCC21    85.4
C-Cl  NC12CCC[CH]C1CCCC2 + chlorine atom, [Cl]     86.5
N-H   [NH]C12CCCCC1C(Cl)CCC2 + hydrogen atom, [H]  99.9
C-H   NC12[CH]CCCC1C(Cl)CCC2 + hydrogen atom, [H]  100.3
C-H   NC12C[CH]CCC1C(Cl)CCC2 + hydrogen atom, [H]  98.2
C-H   NC12CC[CH]CC1C(Cl)CCC2 + hydrogen atom, [H]  99.8
C-H   NC12CCC[CH]C1C(Cl)CCC2 + hydrogen atom, [H]  98.5
C-H   NC12CCCC[C]1C(Cl)CCC2 + hydrogen atom, [H]   96.1
C-H   NC12CCCCC1[C](Cl)CCC2 + hydrogen atom, [H]   97.0
C-H   NC12CC[CH]C(Cl)C1CCCC2 + hydrogen atom, [H]  99.5
C-H   NC12C[CH]CC(Cl)C1CCCC2 + hydrogen atom, [H]  100.4
C-H   NC12[CH]CCC(Cl)C1CCCC2 + hydrogen atom, [H]  100.5

## NC12SSCC1NCC2CCO

bond  radicals formed                               enthalpy of homolysis (kcal/mol)
C-N   amino radical, [NH2] + OCCC1CNC2CSS[C]12      83.8
C-C   NC12[CH]CNC1CSS2 + [CH2]CO                    88.2
C-C   [CH2]C1CNC2CSSC12N + [CH2]O                   86.3
C-O   [CH2]CC1CNC2CSSC12N + hydroxyl radical, [OH]  94.6
N-H   [NH]C12SSCC1NCC2CCO + hydrogen atom, [H]      100.9
C-H   NC12SS[CH]C1NCC2CCO + hydrogen atom, [H]      92.3
C-H   NC12SSC[C]1NCC2CCO + hydrogen atom, [H]       88.4
N-H   NC12SSCC1[N]CC2CCO + hydrogen atom, [H]       93.5
C-H   NC12SSCC1N[CH]C2CCO + hydrogen atom, [H]      93.0
C-H   NC12SSCC1NC[C]2CCO + hydrogen atom, [H]       93.3
C-H   NC12SSCC1NCC2[CH]CO + hydrogen atom, [H]      99.4
C-H   NC12SSCC1NCC2C[CH]O + hydrogen atom, [H]      95.5
O-H   NC12SSCC1NCC2CC[O] + hydrogen atom, [H]       105.5

## NC1C(Cl)CSC1NC(=O)C1CCCCC1

bond  radicals formed                                      enthalpy of homolysis (kcal/mol)
C-N   amino radical, [NH2] + O=C(NC1[CH]C(Cl)CS1)C1CCCCC1  89.1
C-Cl  NC1[CH]CSC1NC(=O)C1CCCCC1 + chlorine atom, [Cl]      84.9
C-N   NC1[CH]SCC1Cl + [NH]C(=O)C1CCCCC1                    90.4
C-N   [NH]C1SCC(Cl)C1N + O=[C]C1CCCCC1                     96.7
C-C   NC1C(Cl)CSC1N[C]=O + [CH]1CCCCC1                     88.3
N-H   [NH]C1C(Cl)CSC1NC(=O)C1CCCCC1 + hydrogen atom, [H]   103.3
C-H   N[C]1C(Cl)CSC1NC(=O)C1CCCCC1 + hydrogen atom, [H]    86.5
C-H   NC1[C](Cl)CSC1NC(=O)C1CCCCC1 + hydrogen atom, [H]    98.8
C-H   NC1C(Cl)[CH]SC1NC(=O)C1CCCCC1 + hydrogen atom, [H]   89.4
C-H   NC1[C](NC(=O)C2CCCCC2)SCC1Cl + hydrogen atom, [H]    92.6
N-H   NC1C(Cl)CSC1[N]C(=O)C1CCCCC1 + hydrogen atom, [H]    106.4
C-H   NC1C(Cl)CSC1NC(=O)[C]1CCCCC1 + hydrogen atom, [H]    93.6
C-H   NC1C(Cl)CSC1NC(=O)C1[CH]CCCC1 + hydrogen atom, [H]   99.8
C-H   NC1C(Cl)CSC1NC(=O)C1C[CH]CCC1 + hydrogen atom, [H]   98.9
C-H   NC1C(Cl)CSC1NC(=O)C1CC[CH]CC1 + hydrogen atom, [H]   99.3